Interaction energies, calculated (isolated molecules, molecules kept rigid in the shapes that they have in contact, zero with the same shapes far apart, ±0.1 kcal/mol)

**COC(C)(C)O and Nc1ccccc1, C···C**

distance (Å): energy (kcal/mol)
- 3.13: -2.8
- 3.33: -5.0
- 3.53: -5.5
- 3.73: -5.2
- 3.93: -4.6
- 4.23: -3.6
- 4.53: -2.8
- 5.03: -1.8
- 5.53: -1.1
- 6.53: -0.5
- 7.53: -0.3
- 9.53: -0.1

**C=NC(=O)CN and ClC(Cl)Cl, C···Cl**

- 3.17: -3.3
- 3.37: -6.7
- 3.57: -7.5
- 3.77: -7.1
- 3.97: -6.2
- 4.27: -4.8
- 4.57: -3.6
- 5.07: -2.2
- 5.57: -1.3
- 6.57: -0.6
- 7.57: -0.3
- 9.57: -0.1

**CC=C=CC and c1cnc[nH]1, C···H**

- 1.96: -2.3
- 2.16: -4.4
- 2.36: -4.8
- 2.56: -4.6
- 2.76: -4.0
- 3.06: -3.1
- 3.36: -2.3
- 3.86: -1.4
- 4.36: -0.8
- 5.36: -0.3
- 6.36: -0.1
- 8.36: 0.0

**C=CC=O and C=CC=O, C···O**

- 2.99: -2.0
- 3.19: -4.2
- 3.39: -4.7
- 3.59: -4.4
- 3.79: -3.9
- 4.09: -3.1
- 4.39: -2.4
- 4.89: -1.5
- 5.39: -1.0
- 6.39: -0.5
- 7.39: -0.3
- 9.39: -0.1

**C=CC[C@@H]1CN1 and C#N, N···H**

- 1.64: -3.6
- 1.84: -6.7
- 2.04: -7.4
- 2.24: -7.0
- 2.44: -6.2
- 2.74: -4.9
- 3.04: -3.8
- 3.54: -2.4
- 4.04: -1.6
- 5.04: -0.8
- 6.04: -0.4
- 8.04: -0.2

**CC=C=O and Nc1ccccc1, C···C**

- 2.83: -2.5
- 3.03: -4.6
- 3.23: -5.1
- 3.43: -4.9
- 3.63: -4.3
- 3.93: -3.4
- 4.23: -2.6
- 4.73: -1.6
- 5.23: -1.0
- 6.23: -0.5
- 7.23: -0.2
- 9.23: -0.1